**Electron affinities of radicals (computed, isolated molecules, 298.15 K, ±0.5 kcal/mol)**

| radical | anion | electron affinity (kcal/mol) |
| --- | --- | --- |
| [O]CCC1C=COC1 | [O-]CCC1C=COC1 | 48.9 |
| [O]CC1C=COC1 | [O-]CC1C=COC1 | 49.0 |
| [C]#CC1CCOCC1 | [C-]#CC1CCOCC1 | 70.7 |